Bond lengths and angles (calculated, isolated molecules, atoms numbered as in the SMILES, hydrogens last)

**C[C@H](Cl)[C@H]1CO1**

bond	length (Å)
C1-C2	1.512
C2-Cl3	1.796
C2-C4	1.499
C4-C5	1.456
C5-O6	1.435
O6-C4	1.427
C1-H7	1.089
C1-H8	1.087
C1-H9	1.090
C2-H10	1.088
C4-H11	1.085
C5-H12	1.081
C5-H13	1.083

angle	value (degrees)
C1-C2-Cl3	110.1
C1-C2-C4	112.4
Cl3-C2-C4	107.7
C2-C4-C5	120.9
C2-C4-O6	114.1
C5-C4-O6	59.7
C4-C5-O6	59.1
C5-O6-C4	61.2

**CC(C)[C@H]1C[C@@H](Cc2ccccc2)C(=O)O1**

bond	length (Å)
C1-C2	1.524
C2-C3	1.523
C2-C4	1.516
C4-C5	1.526
C5-C6	1.522
C6-C7	1.531
C7-C8	1.506
C8:C9	1.395
C9:C10	1.391
C10:C11	1.390
C11:C12	1.391
C12:C13	1.391
C6-C14	1.519
C14=O15	1.198
C14-O16	1.350
O16-C4	1.448
C13:C8	1.396
C1-H17	1.089
C1-H18	1.089
C1-H19	1.092
C2-H20	1.094
C3-H21	1.087
C3-H22	1.092
C3-H23	1.089
C4-H24	1.096
C5-H25	1.092
C5-H26	1.088
C6-H27	1.095
C7-H28	1.091
C7-H29	1.090
C9-H30	1.083
C10-H31	1.081
C11-H32	1.081
C12-H33	1.081
C13-H34	1.082

angle	value (degrees)
C1-C2-C3	111.0
C1-C2-C4	109.8
C3-C2-C4	111.1
C2-C4-C5	115.6
C2-C4-O16	108.9
C5-C4-O16	104.6
C4-C5-C6	102.7
C5-C6-C7	117.8
C5-C6-C14	102.4
C7-C6-C14	112.9
C6-C7-C8	113.8
C7-C8-C9	120.4
C7-C8-C13	121.0
C9-C8-C13	118.6

**C=C/C=C(/C#N)C(=O)Cl**

bond	length (Å)
C1=C2	1.342
C2-C3	1.444
C3=C4	1.358
C4-C5	1.433
C5#N6	1.158
C4-C7	1.485
C7=O8	1.190
C7-Cl9	1.764
C1-H10	1.082
C1-H11	1.079
C2-H12	1.078
C3-H13	1.084

angle	value (degrees)
C1-C2-C3	119.7
C2-C3-C4	128.5
C3-C4-C5	117.9
C3-C4-C7	123.1
C5-C4-C7	119.0
C4-C5-N6	177.4
C4-C7-O8	125.7
C4-C7-Cl9	113.7
O8-C7-Cl9	120.6

**C=NOC(=O)CC(=C)C**

bond	length (Å)
C1=N2	1.271
N2-O3	1.409
O3-C4	1.376
C4=O5	1.195
C4-C6	1.510
C6-C7	1.502
C7=C8	1.333
C7-C9	1.498
C1-H10	1.084
C1-H11	1.079
C6-H12	1.089
C6-H13	1.091
C8-H14	1.081
C8-H15	1.081
C9-H16	1.092
C9-H17	1.088
C9-H18	1.089

angle	value (degrees)
C1-N2-O3	109.1
N2-O3-C4	114.2
O3-C4-O5	116.5
O3-C4-C6	117.5
O5-C4-C6	126.0
C4-C6-C7	112.1
C6-C7-C8	120.6
C6-C7-C9	116.7
C8-C7-C9	122.7